**Electron affinities of radicals, calculated (isolated molecules, 298.15 K, machine-learned potential, ±0.5 kcal/mol)**

radical: anion; electron affinity (kcal/mol)
- [NH]NC1CCC2CCC21: [NH-]NC1CCC2CCC21; 4.0
- N[N]C1CCC2CCC21: N[N-]C1CCC2CCC21; 4.3
- N[N]C1CCC1: N[N-]C1CCC1; 4.5
- [NH]NC1CCC2COC2COC1: [NH-]NC1CCC2COC2COC1; 6.8
- N[N]C1CCC2COC2COC1: N[N-]C1CCC2COC2COC1; 10.6
- N[N]C1CCC1O: N[N-]C1CCC1O; 17.6
- [NH]NC1CCC1(N)[N+](=O)[O-]: [NH-]NC1CCC1(N)[N+](=O)[O-]; 19.6